# Reaction energies (computed, gas phase, 298.15 K, ±3 kJ/mol)

reaction,reaction enthalpy (kJ/mol),ΔG (kJ/mol)
C#CC1NCCCC1C(O)C1CC1 + [H][H] ⇌ C#CC1NCCCC1C(O)C(C)C,-140.5,-106.8
C#CC1NCCCC1C(O)C1CC1 + ClCl ⇌ C#CC1NCCCC1C(O)(Cl)C1CC1 + Cl,-127.1,-118.5
C#CC1NCCCC1C(O)C1CC1 + [H][H] ⇌ C#CC1NCCCC1C(O)CCC,-135.4,-103.5
C#CC1NCCCC1C(O)C1CC1 + [H][H] ⇌ C=CC1NCCCC1C(O)C1CC1,-166.3,-129.1
C#CC1NCCCC1C(O)C1CC1 ⇌ C#CC1NCCCC1=CC1CC1 + O,58.0,7.7
C#CC1NCCCC1C(O)C1CC1 + ClCl ⇌ C#CC1NC(Cl)CCC1C(O)C1CC1 + Cl,-141.7,-141.2
C#CC1NCCCC1C(O)C1CC1 ⇌ C#CC1NCCCC1C(=O)C1CC1 + [H][H],55.6,19.0
C#CC1NCCCC1C(O)C1CC1 + C ⇌ C#C + CC1NCCCC1C(O)C1CC1,30.9,35.1